# Computed proton affinities (gas phase, 298.15 K, ±2 kJ/mol)

## N#Cc1cc2ccc(CN)cc2o1

ion formed: atom | proton affinity (kJ/mol)
- N#Cc1cc2ccc(C[NH3+])cc2o1: N | 901.7
- [NH+]#Cc1cc2ccc(CN)cc2o1: N | 816.6

## CC1OCCC1Oc1nnc2ccccc2n1

- CC1OCCC1Oc1nc2ccccc2n[nH+]1: N | 937.9
- CC1OCCC1Oc1nnc2ccccc2[nH+]1: N | 917.4
- CC1OCCC1Oc1n[nH+]c2ccccc2n1: N | 902.7
- CC1[OH+]CCC1Oc1nnc2ccccc2n1: O | 845.3
- CC1OCCC1[OH+]c1nnc2ccccc2n1: O | 801.7

## CC(=O)OC1CCC(=O)C([N+](=O)[O-])C1

- CC(=[OH+])OC1CCC(=O)C([N+](=O)[O-])C1: O | 819.3
- CC(=O)OC1CCC(=[OH+])C([N+](=O)[O-])C1: O | 810.2

## Cc1ccc(CC(=O)NCC(N)=O)cc1

- Cc1ccc(CC(=[OH+])NCC(N)=O)cc1: O | 937.9

## CC1Nc2ncc(S)nc2C2CCC12

- CC1Nc2ncc(S)[nH+]c2C2CCC12: N | 939.1
- CC1Nc2[nH+]cc(S)nc2C2CCC12: N | 933.0
- CC1[NH2+]c2ncc(S)nc2C2CCC12: N | 908.8
- CC1Nc2ncc([SH2+])nc2C2CCC12: S | 823.4

## CP(C)CC(N)C#N

- C[PH+](C)CC(N)C#N: P | 943.1
- CP(C)CC([NH3+])C#N: N | 878.8
- CP(C)CC(N)C#[NH+]: N | 813.1

## NC(=O)c1ccc2ccccc2c1

- NC(=[OH+])c1ccc2ccccc2c1: O | 903.2

## CSCNC(=O)C(N)OC(C)=O

- CSCNC(=[OH+])C(N)OC(C)=O: O | 908.4
- CSCNC(=O)C([NH3+])OC(C)=O: N | 906.0
- C[SH+]CNC(=O)C(N)OC(C)=O: S | 879.1